# Conformers, calculated (isolated molecules, atoms numbered as in the SMILES, hydrogens last, ±0.4 kJ/mol)

## CS(=O)(=O)[C@]1(CCN)CCS[C@H]2CC[C@H]21

conformer	shape	energy above the lowest (kJ/mol)
1	C1-S2-C5-C6 -41°; S2-C5-C6-C7 -62°; C5-C6-C7-N8 -178°; C6-C7-N8-H23 58°	0.0
2	C1-S2-C5-C6 -52°; S2-C5-C6-C7 -61°; C5-C6-C7-N8 90°; C6-C7-N8-H23 154°; hydrogen bond N8-H···O4 2.09 Å	2.5
3	C1-S2-C5-C6 -56°; S2-C5-C6-C7 -63°; C5-C6-C7-N8 -175°; C6-C7-N8-H23 68°	7.1
4	C1-S2-C5-C6 -57°; S2-C5-C6-C7 -61°; C5-C6-C7-N8 -162°; C6-C7-N8-H23 179°	9.9
5	C1-S2-C5-C6 50°; S2-C5-C6-C7 50°; C5-C6-C7-N8 168°; C6-C7-N8-H23 -60°	13.6

## CS(=O)(=O)[C@]1(CCN)CCS[C@H]2CC[C@@H]21

conformer	shape	energy above the lowest (kJ/mol)
1	C1-S2-C5-C6 49°; S2-C5-C6-C7 61°; C5-C6-C7-N8 -89°; C6-C7-N8-H23 89°; S2 on C5 axial; C6 on C5 equatorial; C13 on C12 equatorial; C14 on C15 equatorial; hydrogen bond N8-H···O3 2.12 Å	0.0
2	C1-S2-C5-C6 -42°; S2-C5-C6-C7 -61°; C5-C6-C7-N8 178°; C6-C7-N8-H23 66°; S2 on C5 axial; C6 on C5 equatorial; C13 on C12 equatorial; C14 on C15 equatorial	4.7
3	C1-S2-C5-C6 46°; S2-C5-C6-C7 60°; C5-C6-C7-N8 178°; C6-C7-N8-H23 174°; S2 on C5 axial; C6 on C5 equatorial; C13 on C12 equatorial; C14 on C15 equatorial	4.9
4	C1-S2-C5-C6 54°; S2-C5-C6-C7 162°; C5-C6-C7-N8 170°; C6-C7-N8-H23 -177°; S2 on C5 axial; C6 on C5 equatorial; C13 on C12 equatorial; C14 on C15 equatorial	6.8
5	C1-S2-C5-C6 -48°; S2-C5-C6-C7 -48°; C5-C6-C7-N8 -58°; C6-C7-N8-H23 -157°; S2 on C5 axial; C6 on C5 equatorial; C13 on C12 equatorial; C14 on C15 equatorial	8.6